## Tautomeric equilibria (calculated, gas phase, 298.15 K, machine-learned potential, ±0.4 kcal/mol)

tautomer A	tautomer B	ΔH (A to B) (kcal/mol)	ΔG (A to B) (kcal/mol)	B at equilibrium (%)
O=[N+]([O-])CCC[N+](=O)[O-]	[O-][N+](O)=CCC=[N+]([O-])O	21.3	21.7	<1
O=[N+]([O-])CCC[N+](=O)[O-]	O=[N+]([O-])CCC=[N+]([O-])O	8.8	9.2	<1
CCNC(=O)OCS	CCN=C(O)OCS	19.4	19.6	<1
CCc1cnc(O)cn1	C=CC1=CNC(=O)CN1	14.4	14.4	<1
CCc1cnc(O)cn1	C=CC1=CNC(O)=CN1	40.7	40.6	<1
CCc1cnc(O)cn1	CCc1c[nH]c(=O)cn1	2.0	1.9	4
CCc1cnc(O)cn1	C=CC1=CN=C(O)CN1	24.8	25.0	<1